Reaction energies, computed (isolated molecules, 298.15 K, ±0.03 eV)

reaction	heat of reaction (eV)	ΔG (eV)
CC(=O)NC1=NOCC1 + methane (C) -> ethane (CC) + O=CNC1=NOCC1	0.444	0.437
CC(=O)NC1=NOCC1 + chlorine (ClCl) -> CC(=O)NC1=NOC(Cl)C1 + hydrogen chloride (Cl)	-1.427	-1.395
O=C(NC(Br)C(=O)O)c1ccccc1 + nitric acid (O[N+](=O)[O-]) -> O=C(NC(Br)C(=O)O)c1cccc([N+](=O)[O-])c1 + water (O)	-1.248	-1.173
O=C(NC(Br)C(=O)O)c1ccccc1 + water (O) -> NC(Br)C(=O)O + benzoic acid (O=C(O)c1ccccc1)	0.045	-0.031
CP(C)N=CC=CC(=O)O + hydrogen chloride (Cl) -> CP(C)N=CC(Cl)CC(=O)O	-0.518	-0.037
CP(C)N=CC=CC(=O)O + bromine (BrBr) -> CP(C)N=CC(Br)C(Br)C(=O)O	-0.870	-0.355
CN(CS)C(=O)CC(C)(C)C + chlorine (ClCl) -> CN(CS)C(=O)CC(C)(C)CCl + hydrogen chloride (Cl)	-1.300	-1.283
CN(CS)C(=O)CC(C)(C)C + chlorine (ClCl) -> CC(C)(C)CC(=O)N(CS)CCl + hydrogen chloride (Cl)	-1.294	-1.284
CSC=CP + 1,3-butadiene (C=CC=C) -> CSC1CC=CCC1P	-1.630	-0.941
CSC=CP + chlorine (ClCl) -> PC=CSCCl + hydrogen chloride (Cl)	-1.130	-1.084
CCC(N)CC(=O)OC + chlorine (ClCl) -> COC(=O)CC(N)CCCl + hydrogen chloride (Cl)	-1.212	-1.201
CCC(N)CC(=O)OC + water (O) -> CCC(N)CC(=O)O + methanol (CO)	0.208	0.186
CCCOC(=O)CCl + methane (C) -> CCCOC(C)=O + chloromethane (CCl)	-0.049	-0.133
CCCOC(=O)CCl + chlorine (ClCl) -> CCC(Cl)OC(=O)CCl + hydrogen chloride (Cl)	-1.329	-1.302
Sc1c[nH]c(C2CC2)n1 + hydrogen ([H][H]) -> CCCc1nc(S)c[nH]1	-1.531	-1.194